**Torsional energies (calculated, isolated molecules, the rest relaxed at each angle, atoms numbered as in the SMILES, hydrogens last, ±0.4 kJ/mol)**

**CN(C)c1ccc(S(C)(=O)=O)cc1**

C6-C7-S8-C9 angle (degrees): relative energy (kJ/mol)
0: 19
15: 18
30: 15
45: 10
60: 5
75: 1
90: 0
105: 1
120: 4
135: 9
150: 14
165: 18
180: 19
195: 18
210: 14
225: 9
240: 4
255: 1
270: 0
285: 1
300: 5
315: 10
330: 15
345: 18

**CC#CCCC#N**

C3-C4-C5-C6 angle (degrees): relative energy (kJ/mol)
0: 20
15: 17
30: 11
45: 5
60: 2
75: 3
90: 8
105: 13
120: 15
135: 12
150: 7
165: 2
180: 0
195: 2
210: 7
225: 12
240: 15
255: 13
270: 8
285: 3
300: 2
315: 5
330: 11
345: 17

**S/C=C/Cl**

H5-S1-C2-C3 angle (degrees): relative energy (kJ/mol)
0: 0
15: 1
30: 3
45: 5
60: 6
75: 6
90: 5
105: 3
120: 1
135: 0
150: 0
165: 1
180: 2
195: 1
210: 0
225: 0
240: 1
255: 3
270: 5
285: 6
300: 6
315: 5
330: 3
345: 1

**C=CCc1ccco1**

C1-C2-C3-C4 angle (degrees): relative energy (kJ/mol)
0: 0
15: 1
30: 3
45: 7
60: 9
75: 7
90: 4
105: 1
120: 0
135: 1
150: 3
165: 6
180: 8
195: 6
210: 3
225: 1
240: 0
255: 1
270: 4
285: 7
300: 9
315: 7
330: 3
345: 1